## Electron affinities of radicals (calculated, isolated molecules, 298.15 K, machine-learned potential, ±0.02 eV)

| radical | anion | electron affinity (eV) |
| --- | --- | --- |
| [CH2]C(=O)Cc1cc(N)on1 | [CH2-]C(=O)Cc1cc(N)on1 | 2.142 |
| CC(=O)[CH]c1cc(N)on1 | CC(=O)[CH-]c1cc(N)on1 | 2.227 |
| [CH2]C(=O)Cc1ccno1 | [CH2-]C(=O)Cc1ccno1 | 2.323 |
| CC(=O)Cc1cc([NH])on1 | CC(=O)Cc1cc([NH-])on1 | 2.385 |
| [CH2]C(=O)Cc1cc(B(O)O)no1 | [CH2-]C(=O)Cc1cc(B(O)O)no1 | 2.393 |
| [CH2]C(=O)Cc1cc(CC(C)=O)on1 | [CH2-]C(=O)Cc1cc(CC(C)=O)on1 | 2.416 |
| [CH2]C(=O)Cc1cc(C(F)F)on1 | [CH2-]C(=O)Cc1cc(C(F)F)on1 | 2.429 |
| CC(=O)[CH]c1ccno1 | CC(=O)[CH-]c1ccno1 | 2.435 |
| [CH2]C(=O)Cc1cc(CC(C)=O)no1 | [CH2-]C(=O)Cc1cc(CC(C)=O)no1 | 2.467 |
| CC#Cc1cc([CH]C(=O)O)on1 | CC#Cc1cc([CH-]C(=O)O)on1 | 2.541 |
| CC(=O)[CH]c1cc(CC(C)=O)on1 | CC(=O)[CH-]c1cc(CC(C)=O)on1 | 2.542 |
| CC(=O)[CH]c1cc(B(O)O)no1 | CC(=O)[CH-]c1cc(B(O)O)no1 | 2.596 |
| [CH2]C(=O)Cc1cc(-c2ccc(C#N)cc2)no1 | [CH2-]C(=O)Cc1cc(-c2ccc(C#N)cc2)no1 | 2.601 |
| CC(=O)[CH]c1cc(C(F)F)on1 | CC(=O)[CH-]c1cc(C(F)F)on1 | 2.601 |
| CC(=O)[CH]c1cc(CC(C)=O)no1 | CC(=O)[CH-]c1cc(CC(C)=O)no1 | 2.661 |
| CC(=O)[CH]c1cc(-c2ccc(C#N)cc2)no1 | CC(=O)[CH-]c1cc(-c2ccc(C#N)cc2)no1 | 2.822 |
| CC(=O)Cc1cc(B([O])O)no1 | CC(=O)Cc1cc(B([O-])O)no1 | 3.644 |
| CC#Cc1cc(CC([O])=O)on1 | CC#Cc1cc(CC(=O)[O-])on1 | 3.954 |